Bond strengths, calculated (isolated molecules, 298.15 K, from a machine-learned potential, ±0.4 kcal/mol)

**OCCCC#CC1CO1**

bond	radicals formed	bond dissociation enthalpy (kcal/mol)
C-C	[C]#CCCCO + [CH]1CO1	128.3
C-C	[CH2]CCO + [C]#CC1CO1	126.5
O-H	[O]CCCC#CC1CO1 + hydrogen atom ([H])	104.9
C-H	OCCCC#CC1[CH]O1 + hydrogen atom ([H])	103.6
C-H	OC[CH]CC#CC1CO1 + hydrogen atom ([H])	101.1
C-H	OCCCC#C[C]1CO1 + hydrogen atom ([H])	97.2
C-H	O[CH]CCC#CC1CO1 + hydrogen atom ([H])	95.4
C-O	hydroxyl radical ([OH]) + [CH2]CCC#CC1CO1	95.0
C-H	OCC[CH]C#CC1CO1 + hydrogen atom ([H])	88.3
C-C	[CH2]O + [CH2]CC#CC1CO1	88.3
C-C	[CH2]CO + [CH2]C#CC1CO1	79.0

**C#CC#[N+][O-]**

bond	radicals formed	bond dissociation enthalpy (kcal/mol)
C-C	[C]#C + [C]#[N+][O-]	130.9
C-H	[C]#CC#[N+][O-] + hydrogen atom ([H])	129.6

**C=C(C)C#[N+][O-]**

bond	radicals formed	bond dissociation enthalpy (kcal/mol)
C-H	[CH]=C(C)C#[N+][O-] + hydrogen atom ([H])	113.6
C-C	C=[C]C + [C]#[N+][O-]	106.8
C-C	C=[C]C#[N+][O-] + methyl radical ([CH3])	91.3
C-H	[CH2]C(=C)C#[N+][O-] + hydrogen atom ([H])	89.8

**C=CC#[N+][O-]**

bond	radicals formed	bond dissociation enthalpy (kcal/mol)
C-H	[CH]=CC#[N+][O-] + hydrogen atom ([H])	113.5
C-C	vinyl radical ([CH]=C) + [C]#[N+][O-]	108.7
C-H	C=[C]C#[N+][O-] + hydrogen atom ([H])	99.8

**C=CCC#[N+][O-]**

bond	radicals formed	bond dissociation enthalpy (kcal/mol)
C-H	[CH]=CCC#[N+][O-] + hydrogen atom ([H])	112.4
C-H	C=[C]CC#[N+][O-] + hydrogen atom ([H])	109.5
C-C	vinyl radical ([CH]=C) + [CH2]C#[N+][O-]	86.9
C-C	allyl radical ([CH2]C=C) + [C]#[N+][O-]	81.4
C-H	C=C[CH]C#[N+][O-] + hydrogen atom ([H])	77.9

**CC#[N+][O-]**

bond	radicals formed	bond dissociation enthalpy (kcal/mol)
C-C	methyl radical ([CH3]) + [C]#[N+][O-]	97.4
C-H	[CH2]C#[N+][O-] + hydrogen atom ([H])	89.2

**CC(=O)C#[N+][O-]**

bond	radicals formed	bond dissociation enthalpy (kcal/mol)
C-H	[CH2]C(=O)C#[N+][O-] + hydrogen atom ([H])	96.2
C-C	acetyl radical (C[C]=O) + [C]#[N+][O-]	85.7
C-C	methyl radical ([CH3]) + O=[C]C#[N+][O-]	82.6